Calculated isomers (gas phase, 298.15 K, ±0.009 eV)

C7H9F3O

isomer: ΔH relative to the lowest isomer listed (eV)
- C=C(C)/C=C(/C)OC(F)(F)F: 0.000
- C=C(C)/C=C(\C)OC(F)(F)F: 0.057

C12H14O2

- O=C(O)[C@@H]1CC[C@H](c2ccccc2)C1: 0.000
- O=C(O)[C@@H]1CC[C@@H](c2ccccc2)C1: 0.028

C7H10BrNO

- C#CCC/C(=N\CBr)OC: 0.000
- C#CCC/C(=N/CBr)OC: 0.186